# Conformers, calculated (gas phase, atoms numbered as in the SMILES, hydrogens last, ±0.1 kcal/mol)

## C=C[C@H](O/C=C/CC)C(=O)O

conformer	shape	relative energy (kcal/mol)
1	C1-C2-C3-O4 -133°; C2-C3-O4-C5 173°; C3-O4-C5-C6 -1°; C5-C6-C7-C8 -117°; C2-C3-C9-O10 -99°	0.00
2	C1-C2-C3-O4 -2°; C2-C3-O4-C5 85°; C3-O4-C5-C6 -163°; C5-C6-C7-C8 -118°; C2-C3-C9-O10 -56°	0.64
3	C1-C2-C3-O4 -133°; C2-C3-O4-C5 165°; C3-O4-C5-C6 6°; C5-C6-C7-C8 -117°; C2-C3-C9-O10 -86°	0.85
4	C1-C2-C3-O4 -132°; C2-C3-O4-C5 172°; C3-O4-C5-C6 -1°; C5-C6-C7-C8 1°; C2-C3-C9-O10 85°	0.88
5	C1-C2-C3-O4 -5°; C2-C3-O4-C5 151°; C3-O4-C5-C6 159°; C5-C6-C7-C8 -115°; C2-C3-C9-O10 -70°	1.26

## C(=N/[C@H]1CC[C@@H]2CCC[C@H]21)/c1nnns1

conformer	shape	relative energy (kcal/mol)
1	C1-N2-C3-C4 153°; N2-C1-C11-N12 -176°	0.00
2	C1-N2-C3-C4 90°; N2-C1-C11-N12 174°	0.04
3	C1-N2-C3-C4 92°; N2-C1-C11-N12 -24°	1.32
4	C1-N2-C3-C4 155°; N2-C1-C11-N12 14°	1.54

## CC(C)[C@]12CCC[C@H]1[C@H]2N(C)c1cccc(OC(F)(F)F)c1

conformer	shape	relative energy (kcal/mol)
1	C1-C2-C4-C5 -64°; C8-C9-N10-C11 136°; C9-N10-C12-C13 -168°; C15-C16-O17-C18 -94°; C16-O17-C18-F19 -61°	0.00
2	C1-C2-C4-C5 66°; C8-C9-N10-C11 -61°; C9-N10-C12-C13 169°; C15-C16-O17-C18 -94°; C16-O17-C18-F19 -62°	1.08
3	C1-C2-C4-C5 -52°; C8-C9-N10-C11 -57°; C9-N10-C12-C13 -4°; C15-C16-O17-C18 -92°; C16-O17-C18-F19 60°	1.61
4	C1-C2-C4-C5 -57°; C8-C9-N10-C11 -61°; C9-N10-C12-C13 -11°; C15-C16-O17-C18 166°; C16-O17-C18-F19 -53°	2.15
5	C1-C2-C4-C5 -67°; C8-C9-N10-C11 140°; C9-N10-C12-C13 16°; C15-C16-O17-C18 -9°; C16-O17-C18-F19 -57°	2.24

## CC(C)[C@]12CCC[C@H]1[C@@H]2N(C)c1cccc(OC(F)(F)F)c1

conformer	shape	relative energy (kcal/mol)
1	C1-C2-C4-C5 75°; C8-C9-N10-C11 53°; C9-N10-C12-C13 -171°; C15-C16-O17-C18 -78°; C16-O17-C18-F19 64°	0.00
2	C1-C2-C4-C5 -48°; C8-C9-N10-C11 55°; C9-N10-C12-C13 11°; C15-C16-O17-C18 88°; C16-O17-C18-F19 -61°	0.21
3	C1-C2-C4-C5 -48°; C8-C9-N10-C11 54°; C9-N10-C12-C13 9°; C15-C16-O17-C18 -1°; C16-O17-C18-F19 -180°	0.64
4	C1-C2-C4-C5 75°; C8-C9-N10-C11 -142°; C9-N10-C12-C13 -7°; C15-C16-O17-C18 169°; C16-O17-C18-F19 -55°	1.10
5	C1-C2-C4-C5 -62°; C8-C9-N10-C11 51°; C9-N10-C12-C13 -169°; C15-C16-O17-C18 -178°; C16-O17-C18-F19 60°	2.52

## O=C(CC(=O)[N+](=O)[O-])c1ccc(Cl)cc1

conformer	shape	relative energy (kcal/mol)
1	O1-C2-C3-C4 8°; C2-C3-C4-O5 -113°; C3-C4-N6-O7 14°; O1-C2-C9-C10 -3°	0.00
2	O1-C2-C3-C4 -104°; C2-C3-C4-O5 2°; C3-C4-N6-O7 3°; O1-C2-C9-C10 -179°	1.95
3	O1-C2-C3-C4 114°; C2-C3-C4-O5 -34°; C3-C4-N6-O7 149°; O1-C2-C9-C10 -8°	2.05

## Cc1cccc(C(=O)C[N+](=O)[O-])c1

conformer	shape	relative energy (kcal/mol)
1	C5-C6-C7-O8 -178°; C6-C7-C9-N10 -179°; C7-C9-N10-O11 89°	0.00
2	C5-C6-C7-O8 2°; C6-C7-C9-N10 -180°; C7-C9-N10-O11 -89°	0.18
3	C5-C6-C7-O8 167°; C6-C7-C9-N10 -57°; C7-C9-N10-O11 136°	0.20
4	C5-C6-C7-O8 13°; C6-C7-C9-N10 56°; C7-C9-N10-O11 -134°	0.21
5	C5-C6-C7-O8 14°; C6-C7-C9-N10 55°; C7-C9-N10-O11 -136°	0.25